Electron affinities of radicals (calculated, isolated molecules, 298.15 K, ±0.02 eV)

radical: anion, electron affinity (eV)
- CNC(=O)[CH]C1CCC1: CNC(=O)[CH-]C1CCC1, 1.452
- C[N]C(=O)CC1CCC1: C[N-]C(=O)CC1CCC1, 2.644